Computed enthalpies of homolysis (isolated molecules, 298.15 K, from a machine-learned potential, ±0.02 eV)

CC(=O)NC1CCCCC1OC(C)=O:

bond  radicals formed                                  enthalpy of homolysis (eV)
C-C   methyl radical, [CH3] + CC(=O)OC1CCCCC1N[C]=O    3.844
C-O   CC(=O)NC1[CH]CCCC1 + CC([O])=O                   4.023
C-C   CC(=O)NC1CCCCC1O[C]=O + methyl radical, [CH3]    4.129
C-H   CC(=O)N[C]1CCCCC1OC(C)=O + hydrogen atom, [H]    4.183
C-H   [CH2]C(=O)OC1CCCCC1NC(C)=O + hydrogen atom, [H]  4.275
C-N   CC([NH])=O + CC(=O)OC1[CH]CCCC1                  4.296
C-N   acetyl radical, C[C]=O + CC(=O)OC1CCCCC1[NH]     4.307
C-H   CC(=O)NC1CC[CH]CC1OC(C)=O + hydrogen atom, [H]   4.308
C-H   CC(=O)NC1C[CH]CCC1OC(C)=O + hydrogen atom, [H]   4.317
C-H   CC(=O)NC1CCC[CH]C1OC(C)=O + hydrogen atom, [H]   4.345
C-H   [CH2]C(=O)NC1CCCCC1OC(C)=O + hydrogen atom, [H]  4.349
C-H   CC(=O)NC1[CH]CCCC1OC(C)=O + hydrogen atom, [H]   4.357
C-H   CC(=O)NC1CCCC[C]1OC(C)=O + hydrogen atom, [H]    4.362
C-O   CC(=O)NC1CCCCC1[O] + acetyl radical, C[C]=O      4.392
N-H   CC(=O)[N]C1CCCCC1OC(C)=O + hydrogen atom, [H]    4.737

CC(=O)OC1CCCCC1Br:

bond  radicals formed                             enthalpy of homolysis (eV)
C-Br  CC(=O)OC1[CH]CCCC1 + bromine atom, [Br]     3.120
C-O   CC([O])=O + BrC1[CH]CCCC1                   3.759
C-C   methyl radical, [CH3] + O=[C]OC1CCCCC1Br    4.105
C-H   CC(=O)O[C]1CCCCC1Br + hydrogen atom, [H]    4.132
C-H   CC(=O)OC1CCC[CH]C1Br + hydrogen atom, [H]   4.187
C-H   CC(=O)OC1CCCC[C]1Br + hydrogen atom, [H]    4.263
C-H   [CH2]C(=O)OC1CCCCC1Br + hydrogen atom, [H]  4.277
C-H   CC(=O)OC1C[CH]CCC1Br + hydrogen atom, [H]   4.297
C-H   CC(=O)OC1CC[CH]CC1Br + hydrogen atom, [H]   4.329
C-O   acetyl radical, C[C]=O + [O]C1CCCCC1Br      4.361
C-H   CC(=O)OC1[CH]CCCC1Br + hydrogen atom, [H]   4.362

CC(=O)OC1CCCCC1C(C)=O:

bond  radicals formed                                 enthalpy of homolysis (eV)
C-C   CC(=O)OC1[CH]CCCC1 + acetyl radical, C[C]=O     3.612
C-C   CC(=O)OC1CCCCC1[C]=O + methyl radical, [CH3]    3.669
C-O   CC([O])=O + CC(=O)C1[CH]CCCC1                   3.944
C-H   CC(=O)OC1CCCC[C]1C(C)=O + hydrogen atom, [H]    3.978
C-C   methyl radical, [CH3] + CC(=O)C1CCCCC1O[C]=O    4.063
C-H   [CH2]C(=O)C1CCCCC1OC(C)=O + hydrogen atom, [H]  4.168
C-H   [CH2]C(=O)OC1CCCCC1C(C)=O + hydrogen atom, [H]  4.276
C-H   CC(=O)OC1CC[CH]CC1C(C)=O + hydrogen atom, [H]   4.301
C-H   CC(=O)OC1C[CH]CCC1C(C)=O + hydrogen atom, [H]   4.307
C-H   CC(=O)OC1CCC[CH]C1C(C)=O + hydrogen atom, [H]   4.322
C-H   CC(=O)OC1[CH]CCCC1C(C)=O + hydrogen atom, [H]   4.344
C-H   CC(=O)O[C]1CCCCC1C(C)=O + hydrogen atom, [H]    4.357
C-O   acetyl radical, C[C]=O + CC(=O)C1CCCCC1[O]      4.359

CC(=O)OC1CCCCC1C(C)C:

bond  radicals formed                                 enthalpy of homolysis (eV)
C-C   CC(=O)OC1[CH]CCCC1 + isopropyl radical, C[CH]C  3.753
C-C   C[CH]C1CCCCC1OC(C)=O + methyl radical, [CH3]    3.793
C-O   CC([O])=O + CC(C)C1[CH]CCCC1                    3.933
C-C   methyl radical, [CH3] + CC(C)C1CCCCC1O[C]=O     4.057
C-H   C[C](C)C1CCCCC1OC(C)=O + hydrogen atom, [H]     4.152
C-H   CC(=O)OC1CCCC[C]1C(C)C + hydrogen atom, [H]     4.237
C-H   [CH2]C(=O)OC1CCCCC1C(C)C + hydrogen atom, [H]   4.271
C-H   CC(=O)OC1CCC[CH]C1C(C)C + hydrogen atom, [H]    4.278
C-H   CC(=O)OC1CC[CH]CC1C(C)C + hydrogen atom, [H]    4.296
C-H   CC(=O)O[C]1CCCCC1C(C)C + hydrogen atom, [H]     4.299
C-H   CC(=O)OC1C[CH]CCC1C(C)C + hydrogen atom, [H]    4.300
C-H   CC(=O)OC1[CH]CCCC1C(C)C + hydrogen atom, [H]    4.331
C-O   acetyl radical, C[C]=O + CC(C)C1CCCCC1[O]       4.356
C-H   [CH2]C(C)C1CCCCC1OC(C)=O + hydrogen atom, [H]   4.386

CC(=O)OC1CCCCC1C(N)=O:

bond  radicals formed                                 enthalpy of homolysis (eV)
C-C   CC(=O)OC1[CH]CCCC1 + N[C]=O                     3.809
C-H   CC(=O)OC1CCCC[C]1C(N)=O + hydrogen atom, [H]    3.975
C-O   CC([O])=O + NC(=O)C1[CH]CCCC1                   3.979
C-C   methyl radical, [CH3] + NC(=O)C1CCCCC1O[C]=O    4.077
C-H   CC(=O)O[C]1CCCCC1C(N)=O + hydrogen atom, [H]    4.289
C-H   [CH2]C(=O)OC1CCCCC1C(N)=O + hydrogen atom, [H]  4.296
C-H   CC(=O)OC1C[CH]CCC1C(N)=O + hydrogen atom, [H]   4.307
C-N   CC(=O)OC1CCCCC1[C]=O + amino radical, [NH2]     4.314
C-H   CC(=O)OC1CC[CH]CC1C(N)=O + hydrogen atom, [H]   4.316
C-O   acetyl radical, C[C]=O + NC(=O)C1CCCCC1[O]      4.325
C-H   CC(=O)OC1CCC[CH]C1C(N)=O + hydrogen atom, [H]   4.352
C-H   CC(=O)OC1[CH]CCCC1C(N)=O + hydrogen atom, [H]   4.356
N-H   CC(=O)OC1CCCCC1C([NH])=O + hydrogen atom, [H]   4.859

CC(=O)OC1CCCCC1C1CC1:

bond  radicals formed                                enthalpy of homolysis (eV)
C-O   CC([O])=O + [CH]1CCCCC1C1CC1                   3.940
C-C   methyl radical, [CH3] + O=[C]OC1CCCCC1C1CC1    4.053
C-H   CC(=O)OC1CCCC[C]1C1CC1 + hydrogen atom, [H]    4.163
C-H   [CH2]C(=O)OC1CCCCC1C1CC1 + hydrogen atom, [H]  4.273
C-H   CC(=O)OC1C[CH]CCC1C1CC1 + hydrogen atom, [H]   4.280
C-H   CC(=O)OC1CC[CH]CC1C1CC1 + hydrogen atom, [H]   4.282
C-C   CC(=O)OC1[CH]CCCC1 + [CH]1CC1                  4.293
C-H   CC(=O)OC1CCC[CH]C1C1CC1 + hydrogen atom, [H]   4.303
C-H   CC(=O)O[C]1CCCCC1C1CC1 + hydrogen atom, [H]    4.332
C-O   acetyl radical, C[C]=O + [O]C1CCCCC1C1CC1      4.353
C-H   CC(=O)OC1[CH]CCCC1C1CC1 + hydrogen atom, [H]   4.371
C-H   CC(=O)OC1CCCCC1[C]1CC1 + hydrogen atom, [H]    4.621
C-H   CC(=O)OC1CCCCC1C1[CH]C1 + hydrogen atom, [H]   4.717

CC(=O)OC1CCCCC1CO:

bond  radicals formed                                enthalpy of homolysis (eV)
C-C   CC(=O)OC1[CH]CCCC1 + [CH2]O                    3.894
C-O   CC([O])=O + OCC1[CH]CCCC1                      4.077
C-C   methyl radical, [CH3] + O=[C]OC1CCCCC1CO       4.177
C-H   CC(=O)OC1CCCCC1[CH]O + hydrogen atom, [H]      4.191
C-O   [CH2]C1CCCCC1OC(C)=O + hydroxyl radical, [OH]  4.220
C-H   CC(=O)OC1CCCC[C]1CO + hydrogen atom, [H]       4.248
C-H   CC(=O)OC1CCC[CH]C1CO + hydrogen atom, [H]      4.330
C-H   CC(=O)OC1[CH]CCCC1CO + hydrogen atom, [H]      4.346
C-H   [CH2]C(=O)OC1CCCCC1CO + hydrogen atom, [H]     4.384
C-O   acetyl radical, C[C]=O + [O]C1CCCCC1CO         4.411
C-H   CC(=O)OC1CC[CH]CC1CO + hydrogen atom, [H]      4.414
C-H   CC(=O)OC1C[CH]CCC1CO + hydrogen atom, [H]      4.415
C-H   CC(=O)O[C]1CCCCC1CO + hydrogen atom, [H]       4.437
O-H   CC(=O)OC1CCCCC1C[O] + hydrogen atom, [H]       4.667

CC(=O)OC1CCCCC1F:

bond  radicals formed                            enthalpy of homolysis (eV)
C-O   CC([O])=O + FC1[CH]CCCC1                   3.917
C-C   methyl radical, [CH3] + O=[C]OC1CCCCC1F    4.094
C-H   [CH2]C(=O)OC1CCCCC1F + hydrogen atom, [H]  4.274
C-H   CC(=O)OC1CCCC[C]1F + hydrogen atom, [H]    4.294
C-H   CC(=O)OC1C[CH]CCC1F + hydrogen atom, [H]   4.307
C-H   CC(=O)OC1CC[CH]CC1F + hydrogen atom, [H]   4.309
C-H   CC(=O)O[C]1CCCCC1F + hydrogen atom, [H]    4.311
C-H   CC(=O)OC1[CH]CCCC1F + hydrogen atom, [H]   4.355
C-H   CC(=O)OC1CCC[CH]C1F + hydrogen atom, [H]   4.358
C-O   acetyl radical, C[C]=O + [O]C1CCCCC1F      4.382
C-F   CC(=O)OC1[CH]CCCC1 + fluorine atom, [F]    4.980